Computed positions (Å), molecules relaxed and distorted. Atoms in the order of the SMILES, hydrogens last

Br[C@@H]1C[C@@H]1/C=C\c1ccccc1

0.421 eV higher:
atom x y z
Br1 1.462 -1.942 -3.281
C2 -0.106 -0.958 -2.870
C3 -0.263 0.438 -3.371
C4 -0.073 0.178 -1.869
C5 1.185 0.642 -1.291
C6 1.429 0.702 0.054
C7 0.484 0.267 1.141
C8 -0.303 -0.807 1.052
C9 -1.151 -1.212 2.052
C10 -1.219 -0.408 3.222
C11 -0.386 0.698 3.325
C12 0.436 1.054 2.329
H13 -1.013 -1.587 -2.861
H14 -1.240 0.743 -3.694
H15 0.567 0.877 -3.888
H16 -0.955 0.280 -1.231
H17 1.975 0.921 -1.949
H18 2.367 1.033 0.339
H19 -0.247 -1.451 0.170
H20 -1.813 -2.090 2.000
H21 -1.864 -0.660 4.084
H22 -0.407 1.315 4.221
H23 1.146 1.919 2.389

Relaxed:
atom x y z
Br1 1.437 -1.944 -3.285
C2 -0.139 -0.947 -2.877
C3 -0.284 0.449 -3.377
C4 -0.080 0.199 -1.898
C5 1.192 0.607 -1.271
C6 1.426 0.678 0.047
C7 0.508 0.292 1.128
C8 -0.317 -0.835 1.039
C9 -1.167 -1.177 2.084
C10 -1.206 -0.403 3.238
C11 -0.375 0.709 3.349
C12 0.478 1.045 2.307
H13 -1.003 -1.592 -2.855
H14 -1.256 0.762 -3.725
H15 0.558 0.865 -3.910
H16 -0.954 0.281 -1.267
H17 1.986 0.905 -1.944
H18 2.382 1.080 0.364
H19 -0.266 -1.462 0.160
H20 -1.792 -2.055 2.000
H21 -1.866 -0.671 4.051
H22 -0.391 1.309 4.247
H23 1.127 1.907 2.397

CC(C)/C=N/OC(=O)CCO

Relaxed:
atom x y z
C1 0.647 -0.811 3.273
C2 0.194 0.345 2.384
C3 -0.620 1.361 3.182
C4 -0.625 -0.181 1.253
N5 -0.233 -0.013 0.054
O6 -1.181 -0.602 -0.827
C7 -0.833 -0.522 -2.141
O8 -1.596 -1.005 -2.934
C9 0.465 0.145 -2.504
C10 0.654 0.158 -4.012
O11 0.747 -1.144 -4.551
H12 1.249 -1.527 2.717
H13 1.241 -0.434 4.105
H14 -0.213 -1.337 3.688
H15 1.068 0.836 1.955
H16 -1.519 0.897 3.592
H17 -0.924 2.203 2.562
H18 -0.032 1.743 4.015
H19 -1.555 -0.708 1.462
H20 1.280 -0.391 -2.018
H21 0.473 1.155 -2.094
H22 -0.158 0.718 -4.482
H23 1.591 0.658 -4.248
H24 -0.121 -1.542 -4.434

10.751 eV higher:
atom x y z
C1 0.715 -0.901 3.248
C2 0.050 0.250 2.385
C3 -0.597 1.467 3.065
C4 -0.628 -0.050 1.205
N5 -0.259 -0.084 0.221
O6 -1.042 -0.467 -0.901
C7 -0.949 -0.472 -2.155
O8 -1.482 -1.005 -3.111
C9 0.401 0.281 -2.478
C10 0.598 0.395 -3.985
O11 0.712 -1.103 -4.698
H12 1.177 -1.511 2.651
H13 1.271 -0.543 4.015
H14 -0.155 -1.184 3.746
H15 0.899 0.956 2.064
H16 -1.554 0.843 3.515
H17 -1.028 2.118 2.657
H18 -0.005 1.831 4.082
H19 -1.382 -0.682 1.578
H20 1.302 -0.379 -2.089
H21 0.490 1.082 -1.995
H22 -0.034 0.807 -4.509
H23 1.661 0.653 -4.250
H24 -0.150 -1.507 -4.351

C(=C/C[C@@H]1CO1)/Cc1ccccc1

Relaxed:
atom x y z
C1 1.548 -0.719 -1.022
C2 2.343 0.346 -0.892
C3 1.959 1.780 -1.111
C4 1.719 2.486 0.197
C5 0.371 2.626 0.741
O6 1.033 3.735 0.123
C7 0.105 -0.717 -1.426
C8 -0.821 -1.194 -0.328
C9 -0.605 -0.836 1.004
C10 -1.481 -1.249 2.001
C11 -2.587 -2.029 1.683
C12 -2.809 -2.395 0.360
C13 -1.931 -1.980 -0.634
H14 1.967 -1.695 -0.802
H15 3.365 0.173 -0.572
H16 1.059 1.874 -1.717
H17 2.760 2.297 -1.643
H18 2.548 2.483 0.898
H19 -0.465 2.222 0.182
H20 0.224 2.720 1.810
H21 -0.027 -1.371 -2.292
H22 -0.202 0.280 -1.741
H23 0.262 -0.240 1.259
H24 -1.297 -0.965 3.028
H25 -3.267 -2.353 2.458
H26 -3.663 -3.006 0.103
H27 -2.106 -2.272 -1.662

6.962 eV higher:
atom x y z
C1 1.458 -0.743 -0.986
C2 2.296 0.271 -1.018
C3 2.073 1.833 -1.085
C4 1.706 2.558 0.295
C5 0.507 2.544 0.756
O6 1.010 3.663 0.217
C7 0.066 -0.656 -1.236
C8 -0.891 -1.357 -0.303
C9 -0.526 -0.900 1.042
C10 -1.429 -1.264 1.986
C11 -2.531 -1.955 1.675
C12 -2.784 -2.299 0.428
C13 -1.898 -1.993 -0.639
H14 1.902 -1.641 -1.003
H15 3.473 0.057 -0.599
H16 1.179 1.957 -1.844
H17 2.802 2.422 -1.682
H18 2.370 2.703 0.842
H19 -0.443 2.377 0.235
H20 0.290 2.629 1.854
H21 -0.029 -1.161 -2.228
H22 -0.239 0.136 -1.719
H23 0.288 -0.366 1.137
H24 -1.302 -0.953 2.997
H25 -3.069 -2.131 2.586
H26 -3.551 -3.108 0.261
H27 -2.150 -2.432 -1.763